**Calculated isomers (isolated molecules, 298.15 K)**

C12H22ClN (±0.2 kcal/mol):

isomer: enthalpy above the lowest of these (kcal/mol)
NC[C@@H]1CCCCC[C@@H]2CCC[C@@]21Cl: 2.0
NC[C@@H]1CCCCC[C@@H]2CCC[C@]21Cl: 0.5
NC[C@@H]1CCCCC[C@H]2CCC[C@@]21Cl: 1.7
NC[C@@H]1CCCCC[C@H]2CCC[C@]21Cl: 0.0

C9H11B (±0.5 kcal/mol):

C=CBCc1ccccc1: 0.0
C=CCBc1ccccc1: 0.4

C7H10O3 (±0.2 kcal/mol):

CO/C=C\C=C\CC(=O)O: 1.4
CO/C=C\C=C/CC(=O)O: 2.6
CO/C=C/C=C/CC(=O)O: 0.0
CO/C=C/C=C\CC(=O)O: 0.5

C2H5FSi (±0.14 kcal/mol):

F/C=C/[SiH3]: 0.0
F/C=C\[SiH3]: 0.9

C8H12F2N4S (±0.2 kcal/mol):

CN(C)[C@@H]1CNc2snnc2[C@@H]1C(F)F: 2.9
CN(C)[C@@H]1CNc2snnc2[C@H]1C(F)F: 0.0

C10H12OSi (±0.2 kcal/mol):

[SiH3][C@@H]1[C@@H]2[C@H](Oc3ccccc3)[C@H]12: 0.0
[SiH3][C@@H]1[C@@H]2[C@@H](Oc3ccccc3)[C@H]12: 2.4

C6H12S2 (±0.18 kcal/mol):

S[C@@H]1CCC[C@@H](S)C1: 0.7
S[C@@H]1CCC[C@H](S)C1: 0.0

C15H16N2O (±0.8 kcal/mol):

C=C[C@@H](N/C=C/c1ccc(N)cc1)c1ccco1: 42.9
CN(Cc1ccccc1)C(=O)Cc1ccncc1: 0.0
Nc1ccc(/C=C/[C@@H](O)c2ccc(N)cc2)cc1: 7.8
C=C[C@@H](N/C=C\c1ccco1)c1ccc(N)cc1: 38.8